Computed reaction enthalpies from bond strengths (gas phase, 298.15 K, bond dissociation enthalpies in kcal/mol, from a machine-learned potential, ±0.5 kcal/mol)

CCCC(=O)NCSC + O (water) -> CO (methanol) + CCC(=O)NCSC
Broken: C-C in CCCC(=O)NCSC 90.3, O-H in O (water) 118.6
Formed: C-O in CO (methanol) 91.8, C-H in CCC(=O)NCSC 101.7
ΔH = 208.9 - 193.5 = 15.4 kcal/mol

COc1cccc(C=CCN(C)C)c1 + [H][H] (hydrogen) -> CO (methanol) + CN(C)CC=Cc1ccccc1
Broken: O-C in COc1cccc(C=CCN(C)C)c1 101.8, H-H in [H][H] (hydrogen) 104.1
Formed: O-H in CO (methanol) 104.7, C-H in CN(C)CC=Cc1ccccc1 112.5
ΔH = 205.9 - 217.2 = -11.3 kcal/mol

CCc1ccc(C(N)=O)o1 + O (water) -> NC(=O)O + CCc1ccco1 (2-ethylfuran)
Broken: C-C in CCc1ccc(C(N)=O)o1 110.2, O-H in O (water) 118.6
Formed: C-O in NC(=O)O 109.2, C-H in CCc1ccco1 (2-ethylfuran) 119.6
ΔH = 228.8 - 228.8 = 0.0 kcal/mol